Calculated heats of reaction (gas phase, 298.15 K, from a machine-learned potential, ±3 kJ/mol)

{"reaction": "Nc1ccc(N2CCN=N2)cc1 + chlorine, ClCl = Nc1ccc(N2CCN=N2)c(Cl)c1 + hydrogen chloride, Cl", "type": "chlorination of the aromatic ring", "reaction_enthalpy_kj_per_mol": -117, "delta_g_kj_per_mol": -113}
{"reaction": "OC1COO1 + chlorine, ClCl = OC1OOC1Cl + hydrogen chloride, Cl", "type": "chlorination of a saturated carbon", "reaction_enthalpy_kj_per_mol": -138, "delta_g_kj_per_mol": -134}